# Calculated reaction thermochemistry (isolated molecules, 298.15 K, machine-learned potential, ±0.7 kcal/mol)

| reaction | type | ΔH (kcal/mol) | ΔG (kcal/mol) |
| --- | --- | --- | --- |
| NCc1ccc(C2CC2)cn1 + chlorine, ClCl ⇌ NCc1ncc(C2CC2)cc1Cl + hydrogen chloride, Cl | chlorination of the aromatic ring | -29.3 | -28.9 |
| NCc1ccc(C2CC2)cn1 + hydrogen, [H][H] ⇌ CCCc1ccc(CN)nc1 | opening of the three-membered ring with hydrogen | -36.5 | -28.8 |